**Calculated bond lengths and angles (isolated molecules, atoms numbered as in the SMILES, hydrogens last)**

OCC[C@H](F)Cl:

bond	length (Å)
O1-C2	1.422
C2-C3	1.511
C3-C4	1.507
C4-F5	1.367
C4-Cl6	1.780
O1-H7	0.958
C2-H8	1.092
C2-H9	1.092
C3-H10	1.091
C3-H11	1.089
C4-H12	1.084

angle	value (degrees)
O1-C2-C3	107.2
C2-C3-C4	112.8
C3-C4-F5	109.2
C3-C4-Cl6	111.5
F5-C4-Cl6	108.0

C[S@](=O)[C@H](F)COc1ccccc1:

bond	length (Å)
C1-S2	1.791
S2=O3	1.485
S2-C4	1.830
C4-F5	1.377
C4-C6	1.512
C6-O7	1.410
O7-C8	1.371
C8:C9	1.395
C9:C10	1.385
C10:C11	1.394
C11:C12	1.386
C12:C13	1.396
C13:C8	1.392
C1-H14	1.087
C1-H15	1.088
C1-H16	1.088
C4-H17	1.091
C6-H18	1.088
C6-H19	1.091
C9-H20	1.080
C10-H21	1.081
C11-H22	1.080
C12-H23	1.081
C13-H24	1.081

angle	value (degrees)
C1-S2-O3	107.5
C1-S2-C4	95.3
O3-S2-C4	103.6
S2-C4-F5	109.0
S2-C4-C6	109.3
F5-C4-C6	110.6
C4-C6-O7	111.6
C6-O7-C8	117.4
O7-C8-C9	114.9
O7-C8-C13	124.7
C9-C8-C13	120.4
C8-C9-C10	119.9
C9-C10-C11	120.4
C10-C11-C12	119.2

C[S@](=O)[C@@H](F)COc1ccccc1:

bond	length (Å)
C1-S2	1.796
S2=O3	1.485
S2-C4	1.835
C4-F5	1.378
C4-C6	1.513
C6-O7	1.412
O7-C8	1.371
C8:C9	1.392
C9:C10	1.396
C10:C11	1.386
C11:C12	1.394
C12:C13	1.385
C13:C8	1.395
C1-H14	1.087
C1-H15	1.088
C1-H16	1.088
C4-H17	1.090
C6-H18	1.091
C6-H19	1.087
C9-H20	1.081
C10-H21	1.081
C11-H22	1.080
C12-H23	1.081
C13-H24	1.080

angle	value (degrees)
C1-S2-O3	107.5
C1-S2-C4	97.0
O3-S2-C4	104.5
S2-C4-F5	107.8
S2-C4-C6	113.1
F5-C4-C6	111.2
C4-C6-O7	111.5
C6-O7-C8	117.4
O7-C8-C9	124.6
O7-C8-C13	114.9
C9-C8-C13	120.5
C8-C9-C10	118.9
C9-C10-C11	121.1
C10-C11-C12	119.3

CC[C@H]1CCC[C@H](C2CC2)N1:

bond	length (Å)
C1-C2	1.522
C2-C3	1.534
C3-C4	1.527
C4-C5	1.526
C5-C6	1.525
C6-C7	1.522
C7-C8	1.501
C8-C9	1.503
C9-C10	1.506
C7-N11	1.459
N11-C3	1.464
C10-C8	1.498
C1-H12	1.091
C1-H13	1.091
C1-H14	1.089
C2-H15	1.091
C2-H16	1.093
C3-H17	1.094
C4-H18	1.092
C4-H19	1.092
C5-H20	1.091
C5-H21	1.093
C6-H22	1.091
C6-H23	1.093
C7-H24	1.105
C8-H25	1.082
C9-H26	1.081
C9-H27	1.079
C10-H28	1.079
C10-H29	1.081
N11-H30	1.012

angle	value (degrees)
C1-C2-C3	113.0
C2-C3-C4	112.0
C2-C3-N11	115.0
C4-C3-N11	108.1
C3-C4-C5	111.9
C4-C5-C6	110.6
C5-C6-C7	110.8
C6-C7-C8	112.2
C6-C7-N11	108.4
C8-C7-N11	109.0
C7-C8-C9	118.9
C7-C8-C10	119.1
C9-C8-C10	60.2
C8-C9-C10	59.7

C#Cc1cnon1:

bond	length (Å)
C1#C2	1.204
C2-C3	1.419
C3:C4	1.423
C4:N5	1.299
N5:O6	1.369
O6:N7	1.361
N7:C3	1.311
C1-H8	1.062
C4-H9	1.075

angle	value (degrees)
C1-C2-C3	177.7
C2-C3-C4	128.6
C2-C3-N7	123.0
C4-C3-N7	108.4
C3-C4-N5	108.9
C4-N5-O6	105.5
N5-O6-N7	111.6
O6-N7-C3	105.5